Calculated bond dissociation enthalpy by substituent (isolated molecules, 298.15 K, from a machine-learned potential, ±1.9 kJ/mol)

substituent: molecule, product, bond dissociation enthalpy (kJ/mol)
- vinyl: C=CCC(C)CC=O, C=C[CH]C(C)CC=O + [H], 357
- 4-methoxyphenyl: COc1ccc(CC(C)CC=O)cc1, COc1ccc([CH]C(C)CC=O)cc1 + [H], 369
- ethynyl: C#CCC(C)CC=O, C#C[CH]C(C)CC=O + [H], 377
- methylthio: CSCC(C)CC=O, CS[CH]C(C)CC=O + [H], 392
- cyano: CC(CC#N)CC=O, CC([CH]C#N)CC=O + [H], 394
- nitro: CC(CC=O)C[N+](=O)[O-], CC([CH][N+](=O)[O-])CC=O + [H], 406
- cyclopropyl: CC(CC=O)CC1CC1, CC([CH]C1CC1)CC=O + [H], 411
- hydroxymethyl: CC(CC=O)CCO, CC([CH]CO)CC=O + [H], 420